Computed bonds broken and formed (isolated molecules, 298.15 K, bond dissociation enthalpies in kcal/mol, machine-learned potential, ±0.5 kcal/mol)

NCc1cc(S)no1 + OO -> NCO + Oc1cc(S)no1
Broken: C-C in NCc1cc(S)no1 103.9, O-O in OO 50.1
Formed: C-O in NCO 92.4, C-O in Oc1cc(S)no1 118.9
ΔH = 154.0 - 211.3 = -57.3 kcal/mol

CCCNC(=O)CO + O -> CCCNC(=O)O + CO
Broken: C-C in CCCNC(=O)CO 85.9, O-H in O 118.6
Formed: C-O in CCCNC(=O)O 109.2, C-H in CO 96.0
ΔH = 204.5 - 205.2 = -0.7 kcal/mol

COC(O)(C[N+](=O)[O-])c1ccc(F)cc1 + CCl -> COC(C)(O)c1ccc(F)cc1 + O=[N+]([O-])CCl
Broken: C-C in COC(O)(C[N+](=O)[O-])c1ccc(F)cc1 81.8, C-Cl in CCl 83.6
Formed: C-C in COC(C)(O)c1ccc(F)cc1 81.1, C-Cl in O=[N+]([O-])CCl 77.2
ΔH = 165.4 - 158.3 = 7.1 kcal/mol

CSc1ccncn1 + O -> Oc1ccncn1 + CS
Broken: C-S in CSc1ccncn1 85.0, O-H in O 118.6
Formed: C-O in Oc1ccncn1 116.1, S-H in CS 86.1
ΔH = 203.6 - 202.2 = 1.4 kcal/mol